Bond strengths, calculated (isolated molecules, 298.15 K, some bonds left out, machine-learned potential, ±0.7 kcal/mol)

CC(C)CN(c1ccccc1[Si](C)(C)C)C1CCCOC1

bond: radicals formed, bond dissociation enthalpy (kcal/mol)
C-C: [CH3] + C[CH]CN(c1ccccc1[Si](C)(C)C)C1CCCOC1, 87.7
C-C: C[CH]C + [CH2]N(c1ccccc1[Si](C)(C)C)C1CCCOC1, 78.2
C-N: [CH2]C(C)C + C[Si](C)(C)c1ccccc1[N]C1CCCOC1, 63.8
C-N: CC(C)C[N]C1CCCOC1 + C[Si](C)(C)c1[c]cccc1, 87.8
C-Si: CC(C)CN(c1[c]cccc1)C1CCCOC1 + C[Si](C)C, 99.6
C-Si: CC(C)CN(c1ccccc1[Si](C)C)C1CCCOC1 + [CH3], 89.7
C-N: CC(C)C[N]c1ccccc1[Si](C)(C)C + [CH]1CCCOC1, 64.7
C-H: [CH2]C(C)CN(c1ccccc1[Si](C)(C)C)C1CCCOC1 + [H], 101.6
C-H: C[C](C)CN(c1ccccc1[Si](C)(C)C)C1CCCOC1 + [H], 96.1
C-H: CC(C)[CH]N(c1ccccc1[Si](C)(C)C)C1CCCOC1 + [H], 89.9
C-H: CC(C)CN(c1[c]cccc1[Si](C)(C)C)C1CCCOC1 + [H], 110.0
C-H: CC(C)CN(c1c[c]ccc1[Si](C)(C)C)C1CCCOC1 + [H], 111.8
C-H: CC(C)CN(c1cc[c]cc1[Si](C)(C)C)C1CCCOC1 + [H], 112.8
C-H: CC(C)CN(c1ccc[c]c1[Si](C)(C)C)C1CCCOC1 + [H], 109.3
C-H: [CH2][Si](C)(C)c1ccccc1N(CC(C)C)C1CCCOC1 + [H], 100.3
C-H: CC(C)CN([C]1CCCOC1)c1ccccc1[Si](C)(C)C + [H], 91.0
C-H: CC(C)CN(c1ccccc1[Si](C)(C)C)C1[CH]CCOC1 + [H], 99.4
C-H: CC(C)CN(c1ccccc1[Si](C)(C)C)C1C[CH]COC1 + [H], 100.3
C-H: CC(C)CN(c1ccccc1[Si](C)(C)C)C1CC[CH]OC1 + [H], 98.9
C-H: CC(C)CN(c1ccccc1[Si](C)(C)C)C1[CH]OCCC1 + [H], 95.0

CC(C)CNC1(C(=O)c2ccccn2)CCCC1NO

C-C: [CH3] + C[CH]CNC1(C(=O)c2ccccn2)CCCC1NO, 88.5
C-C: C[CH]C + [CH2]NC1(C(=O)c2ccccn2)CCCC1NO, 82.4
C-N: [CH2]C(C)C + [NH]C1(C(=O)c2ccccn2)CCCC1NO, 83.3
C-N: CC(C)C[NH] + O=C([C]1CCCC1NO)c1ccccn1, 71.1
C-C: CC(C)CN[C]1CCCC1NO + O=[C]c1ccccn1, 77.7
C-C: CC(C)CNC1([C]=O)CCCC1NO + [c]1ccccn1, 92.3
C-N: CC(C)CNC1(C(=O)c2ccccn2)[CH]CCC1 + [NH]O, 67.7
N-O: CC(C)CNC1(C(=O)c2ccccn2)CCCC1[NH] + [OH], 62.9
C-H: [CH2]C(C)CNC1(C(=O)c2ccccn2)CCCC1NO + [H], 101.8
C-H: C[C](C)CNC1(C(=O)c2ccccn2)CCCC1NO + [H], 97.4
C-H: CC(C)[CH]NC1(C(=O)c2ccccn2)CCCC1NO + [H], 91.7
C-H: CC(C)CNC1(C(=O)c2[c]cccn2)CCCC1NO + [H], 115.0
C-H: CC(C)CNC1(C(=O)c2c[c]ccn2)CCCC1NO + [H], 112.0
C-H: CC(C)CNC1(C(=O)c2cc[c]cn2)CCCC1NO + [H], 113.6
C-H: CC(C)CNC1(C(=O)c2ccc[c]n2)CCCC1NO + [H], 107.6
C-H: CC(C)CNC1(C(=O)c2ccccn2)[CH]CCC1NO + [H], 97.7
C-H: CC(C)CNC1(C(=O)c2ccccn2)C[CH]CC1NO + [H], 97.3
C-H: CC(C)CNC1(C(=O)c2ccccn2)CC[CH]C1NO + [H], 97.5
C-H: CC(C)CNC1(C(=O)c2ccccn2)CCC[C]1NO + [H], 89.7
N-H: CC(C)CNC1(C(=O)c2ccccn2)CCCC1[N]O + [H], 81.4
O-H: CC(C)CNC1(C(=O)c2ccccn2)CCCC1N[O] + [H], 73.9